## Computed reaction enthalpies from bond strengths (gas phase, 298.15 K, bond dissociation enthalpies in kJ/mol, ±2 kJ/mol)

Nc1ncccc1-c1ccccc1 + bromine, BrBr -> Brc1ncccc1-c1ccccc1 + NBr
Broken: C-N in Nc1ncccc1-c1ccccc1 436.7, Br-Br in bromine, BrBr 192.5
Formed: C-Br in Brc1ncccc1-c1ccccc1 312.2, N-Br in NBr 217.8
ΔH = 629.2 - 530.0 = 99.2 kJ/mol

O=C(O)CC=C=CCO + hydrogen sulfide, S -> OCS + C=C=CCC(=O)O
Broken: C-C in O=C(O)CC=C=CCO 320.5, S-H in hydrogen sulfide, S 380.5
Formed: C-S in OCS 304.6, C-H in C=C=CCC(=O)O 375.5
ΔH = 701.0 - 680.1 = 20.9 kJ/mol